Isomers, calculated (isolated molecules, 298.15 K):

C9H17NO2 (±0.02 eV)

isomer: enthalpy above the lowest of these (eV)
- C=C[C@H](N)OC(=O)CC(C)(C)C: 0.000
- CC(C)[C@H]1C(=O)OC[C@@H]1N(C)C: 0.215
- CC(C)[C@H]1COC(=O)[C@@H]1N(C)C: 0.250

C16H16OS (±0.03 eV)

- O=C(Cc1ccccc1)SCCc1ccccc1: 0.026
- O=C(CCc1ccccc1)SCc1ccccc1: 0.000
- Cc1ccc(COC(=S)Cc2ccccc2)cc1: 0.586
- S=C(Cc1ccccc1)OCCc1ccccc1: 0.597
- S=C(CCc1ccccc1)OCc1ccccc1: 0.622
- Cc1ccc(CC(=S)OCc2ccccc2)cc1: 0.583

C7H6N2O3 (±0.02 eV)

- NC(=O)c1ccc(C(=O)O)cn1: 0.000
- C#CCN1C(=O)CC(=O)NC1=O: 1.645
- CC(=O)c1cnc(C(=O)O)nc1: 1.087
- N#C[C@H]1C(=O)NC(=O)[C@@H]1[C@H]1CO1: 1.985
- NC(=O)c1cccc(C(=O)O)n1: 0.002
- COC(=O)c1nccc(C=O)n1: 1.838
- NC(=O)c1ccccc1[N+](=O)[O-]: 3.533
- CC(=O)Oc1cnc(C=O)nc1: 1.770

C15H11NO (±0.012 eV)

- N#Cc1ccc(/C=C\C=C/c2ccco2)cc1: 0.196
- N#Cc1ccc(/C=C\C=C\c2ccco2)cc1: 0.104
- N#Cc1ccc(/C=C/C=C/c2ccco2)cc1: 0.000
- N#Cc1ccc(/C=C/C=C\c2ccco2)cc1: 0.063

C6H10O2 (±0.016 eV)

- COC1=CCC[C@H]1O: 0.992
- O=C[C@H]1CCCOC1: 0.621
- CCC(=O)CC(C)=O: 0.000

C5H11FNP (±0.016 eV)

- CP(C)C/N=C/CF: 0.264
- CP(C)C(=N)CCF: 0.000
- CP(C)[C@H]1N[C@@H]1CF: 0.649
- CP(C)[N@]1C[C@H]1CF: 0.491

C7H9NO2 (±0.009 eV)

- C=C[C@H]1C(=O)NC(=O)[C@H]1C: 0.077
- C=C[C@H]1C(=O)NC(=O)[C@@H]1C: 0.000

C7H14O4S (±0.01 eV)

- C[S@](=O)[C@@H](O)CC(=O)CCCO: 0.000
- C[S@](=O)[C@H](O)CC(=O)CCCO: 0.124